Computed enthalpies of isomers (isolated molecules, 298.15 K)

**C9H15Cl (±0.8 kJ/mol)**

| isomer | relative enthalpy (kJ/mol) |
| --- | --- |
| ClC[C@H]1CC[C@H]1C1CCC1 | 4.5 |
| ClC[C@H]1CC[C@@H]1C1CCC1 | 0.0 |

**C13H14S (±1 kJ/mol)**

| isomer | relative enthalpy (kJ/mol) |
| --- | --- |
| CS[C@@H]1C=C[C@H](c2ccccc2)C=C1 | 2.0 |
| CS[C@@H]1C=C[C@@H](c2ccccc2)C=C1 | 0.0 |

**C6H11BO4 (±0.9 kJ/mol)**

| isomer | relative enthalpy (kJ/mol) |
| --- | --- |
| CC(=O)C/C=C/OCB(O)O | 18.4 |
| CC(=O)C/C=C\OCB(O)O | 0.0 |

**C12H17N3O2 (±1.1 kJ/mol)**

| isomer | relative enthalpy (kJ/mol) |
| --- | --- |
| C(=C\[C@]12CCOC[C@H]1CCCO2)/c1c[nH]nn1 | 12.3 |
| C(=C/[C@]12CCOC[C@H]1CCCO2)/c1c[nH]nn1 | 12.0 |
| C(=C/[C@]12CCOC[C@@H]1CCCO2)/c1c[nH]nn1 | 0.7 |
| C(=C\[C@]12CCOC[C@@H]1CCCO2)/c1c[nH]nn1 | 0.0 |

**C7H14FN (±0.8 kJ/mol)**

| isomer | relative enthalpy (kJ/mol) |
| --- | --- |
| NC[C@H]1CCCC[C@@H]1F | 0.2 |
| NC[C@H]1CCCC[C@H]1F | 0.0 |

**C13H17F3N2 (±3 kJ/mol)**

| isomer | relative enthalpy (kJ/mol) |
| --- | --- |
| FC(F)(F)C[C@H](c1cccnn1)C1CCCCC1 | 57.3 |
| C/C(=N\C1CCCCC1)c1[nH]ccc1C(F)(F)F | 1.4 |
| NC[C@H]1CCCCc2cc(C(F)(F)F)ncc2C1 | 0.0 |

**C9H9FOS (±0.9 kJ/mol)**

| isomer | relative enthalpy (kJ/mol) |
| --- | --- |
| C=C(CO/C=C/F)c1cccs1 | 3.6 |
| C=C(CO/C=C\F)c1cccs1 | 0.0 |

**C8H9NO2 (±0.9 kJ/mol)**

| isomer | relative enthalpy (kJ/mol) |
| --- | --- |
| N#C[C@H]1C[C@H](C2CC2)OC1=O | 0.1 |
| N#C[C@H]1C[C@@H](C2CC2)OC1=O | 0.0 |